(CdS)20 clusters by shape (±0.4 kcal/mol), computed:

| shape | neighbours per atom | length × width × height (Å) | energy above the lowest of the shapes tried (kcal/mol) |
| --- | --- | --- | --- |
| hollow cage | 3.0 | 10.8 × 10.3 × 6.8 | 7.1 |
| stack of 5 rings of 8 atoms | 3.6 | 10.7 × 6.4 × 6.4 | 67.1 |
| block of 2 × 4 × 5 atoms | 4.1 | 10.5 × 8.2 × 3.1 | 78.7 |
| irregular | 3.1 | 12.9 × 7.7 × 6.4 | 0.0 |
| stack of 4 rings of 10 atoms | 3.5 | 8.5 × 8.1 × 8.1 | 101.1 |

Lowest (Å):
S -1.357 2.039 -6.942
Cd 1.177 1.839 -6.412
Cd -1.078 -0.257 -6.102
S 1.394 -0.579 -6.720
Cd -1.105 3.042 -4.708
S 1.370 3.723 -4.865
S -2.285 -1.356 -4.283
S -2.271 2.459 -2.655
Cd -1.314 0.145 -2.498
Cd 1.725 -1.429 -4.462
Cd -1.024 -3.308 -3.611
S 1.415 -3.805 -4.043
Cd 1.597 2.633 -2.694
S 1.352 0.154 -2.551
Cd -1.117 3.341 -0.666
S 1.221 4.043 -0.728
S -1.149 -0.629 -0.040
S -2.620 3.146 1.278
Cd -2.518 0.705 1.567
S -1.274 -4.687 -1.567
Cd -1.486 -3.093 0.252
Cd 1.179 -4.037 -1.589
Cd 1.544 -0.670 -0.147
S 2.338 -3.016 0.263
Cd 1.848 2.955 1.403
S 2.977 0.798 1.275
Cd -1.251 3.650 3.214
S 1.157 4.271 3.333
S -3.537 -0.402 3.464
S -1.462 2.914 5.593
Cd -2.184 0.640 5.302
S -1.192 -4.041 2.512
Cd -1.984 -2.290 3.971
Cd 1.167 -3.319 2.427
Cd 2.913 -0.178 3.482
S 2.512 -2.507 4.275
Cd 0.998 2.587 5.163
S 2.500 0.814 5.756
S -1.334 -1.516 6.256
Cd 1.005 -1.196 5.774


RbF clusters by size (errors not measured):

units,neighbours per atom,mean bond (Å),"binding energy per unit, from single units (kcal/mol)"
2,2.0,2.47,23.2
3,2.3,2.54,27.3
4,3.0,2.59,35.0
5,3.0,2.60,34.3
6,3.3,2.63,37.8
8,3.5,2.64,39.3